Reaction enthalpies from bond strengths, computed (isolated molecules, 298.15 K, bond dissociation enthalpies in kJ/mol, from a machine-learned potential, ±2 kJ/mol)

CCCOC=CP(C)C + Br (hydrogen bromide) -> CCC(Br)OC=CP(C)C + [H][H] (hydrogen)
Broken: C-H in CCCOC=CP(C)C 408, Br-H in Br (hydrogen bromide) 365
Formed: C-Br in CCC(Br)OC=CP(C)C 293, H-H in [H][H] (hydrogen) 435
ΔH = 773 - 728 = 45 kJ/mol

CCOC=Cc1ccc(OC)cc1 + ClCl (chlorine) -> Cl (hydrogen chloride) + COc1ccc(C=COCCCl)cc1
Broken: H-C in CCOC=Cc1ccc(OC)cc1 429, Cl-Cl in ClCl (chlorine) 242
Formed: H-Cl in Cl (hydrogen chloride) 431, C-Cl in COc1ccc(C=COCCCl)cc1 353
ΔH = 671 - 784 = -113 kJ/mol